## Computed geometry (isolated molecules, Å, at the energy minimum)

30
C11H16O3
H -2.62 -1.05 -3.11
C 0.21 -0.19 1.19
H -0.78 -0.44 1.58
H 0.38 -1.00 -1.50
C -1.34 0.63 -2.79
H -0.64 2.10 0.17
H 2.90 0.71 1.68
O -0.75 -2.53 -3.84
H 2.10 1.78 0.55
C 0.70 -2.55 1.79
C -0.96 1.52 -1.87
H 0.52 2.20 3.68
H 2.03 -1.34 0.70
C 2.13 1.47 1.59
H -0.66 2.51 -2.18
H -1.86 0.83 -0.03
H -0.85 1.01 3.34
H -1.96 -0.93 -1.46
O 0.48 -1.68 -2.20
C 1.07 -1.42 1.21
H 2.41 2.32 2.20
C -1.75 -0.79 -2.52
H -0.25 -2.65 2.29
C 0.79 0.94 2.02
O 0.10 0.20 -0.19
H -1.33 0.93 -3.83
C -0.64 -1.76 -2.93
C 0.12 1.41 3.06
C -0.89 1.21 -0.40
H 1.35 -3.42 1.79
SMILES: C=C[C@H](OC/C=C\CC(=O)O)C(=C)C

30
C13H14FNO
O -2.47 3.34 -1.24
H 0.09 -0.23 -2.57
C 0.77 1.68 -1.99
C 0.33 -0.35 0.56
H -0.49 -4.55 2.44
H -1.03 -2.71 0.87
C 2.08 -2.46 3.13
H 1.54 2.43 -2.11
F 1.55 -4.57 4.02
N -1.26 0.94 -0.78
C -2.17 2.99 -2.60
H 1.16 0.29 0.29
C -0.18 -2.62 1.52
H 2.41 -0.56 2.22
C 1.76 -1.43 2.26
H -2.19 1.29 -0.63
H -0.55 4.12 -1.66
C -0.90 -0.07 0.10
H -2.39 3.77 -3.32
C -1.11 3.19 -1.63
H 1.65 0.37 -3.38
C 0.84 0.54 -2.69
C 0.63 -1.47 1.45
C 0.12 -3.66 2.39
C 1.25 -3.56 3.19
H 2.96 -2.42 3.77
H -2.44 1.98 -2.89
H -1.75 -0.68 0.40
C -0.34 2.03 -1.04
H 0.12 2.37 -0.09
SMILES: C=C[C@H](N/C=C/c1ccc(F)cc1)[C@H]1CO1

30
C13H14FNO
C -3.26 -1.16 -0.96
H 1.95 4.44 2.08
H -4.37 -2.64 -2.08
C 1.57 1.60 0.09
H -0.30 -1.75 0.58
C -2.10 -0.88 -0.22
H 1.34 2.22 -0.78
C -1.92 0.47 0.33
H 0.58 -0.14 -0.31
O 2.74 -0.38 -0.88
C -1.38 -3.18 -0.58
C -2.53 -3.40 -1.31
C 1.77 2.50 1.28
C 2.86 0.87 -0.20
N 0.52 0.62 0.35
H 1.59 4.34 0.27
H 3.66 1.51 -0.56
C -1.18 -1.91 -0.03
C -0.76 1.11 0.56
H 2.52 -0.80 1.20
H 1.94 2.00 2.22
C -3.48 -2.42 -1.50
H -0.79 2.10 0.98
C 3.22 -0.37 0.48
H -3.99 -0.38 -1.10
H -0.68 -3.98 -0.43
H -2.82 1.02 0.55
F -2.74 -4.62 -1.84
H 4.26 -0.63 0.59
C 1.77 3.83 1.20
SMILES: C=C[C@H](N/C=C\c1ccc(F)cc1)[C@H]1CO1

14
C5H6ClNS
C 0.47 -0.44 0.07
C -0.16 -0.07 -2.51
H 2.38 0.48 -0.34
H -1.01 -1.41 2.14
H -2.54 -0.42 1.79
H 0.90 -1.20 0.73
C -1.52 -0.68 1.52
H -1.44 0.61 -0.13
C 1.39 0.76 0.01
H 0.98 1.53 -0.64
S 0.51 -1.30 -1.57
N -0.61 0.78 -3.17
C -0.93 -0.12 0.48
Cl 1.58 1.47 1.63
SMILES: C=C[C@H](CCl)SC#N

22
C8H12OS
H -3.05 -0.77 1.83
C 0.04 -1.28 -2.01
O -0.18 -1.29 -0.67
H -1.61 1.93 1.27
H 0.60 0.73 -2.41
S 3.96 0.22 0.48
C -0.18 -0.03 0.00
H -1.74 1.11 2.89
H -2.91 0.06 0.21
H 1.26 1.44 0.77
H -0.69 0.70 -0.64
H 2.26 -1.23 -0.35
H 0.50 -0.44 -3.84
C -0.98 -0.20 1.26
C 0.39 -0.26 -2.79
C -1.69 1.00 1.82
H -0.55 -0.90 1.97
C 2.31 -0.25 0.10
H -0.12 -2.28 -2.41
C -2.48 -0.12 1.18
H 3.66 1.40 1.03
C 1.21 0.46 0.31
SMILES: C=CO[C@H](/C=C/S)C1CC1

16
C4H7BO4
C -0.98 -1.61 -2.07
H -0.40 -2.44 -1.67
H 2.08 0.69 1.79
C 1.13 1.05 1.40
B 1.05 0.70 -0.13
O 0.18 0.39 -2.76
H -1.20 -1.76 -3.11
H 1.88 1.06 -0.89
O -1.09 1.21 2.19
H 1.12 2.13 1.49
H -1.75 0.73 2.70
H -1.90 -1.55 -1.49
O 0.01 -0.08 -0.55
C -0.20 -0.34 -1.89
C 0.02 0.44 2.21
O 0.07 -0.61 2.78
SMILES: CC(=O)OBCC(=O)O